## Calculated bond strengths of CP(C)C(=S)Cc1ccc(F)cc1 (gas phase, 298.15 K, from a machine-learned potential, ±2 kJ/mol)

bond	radicals formed	bond dissociation enthalpy (kJ/mol)
C-F	CP(C)C(=S)Cc1cc[c]cc1 + fluorine atom ([F])	529
C-H	CP(C)C(=S)Cc1c[c]c(F)cc1 + hydrogen atom ([H])	482
C-H	CP(C)C(=S)Cc1[c]cc(F)cc1 + hydrogen atom ([H])	472
C-H	[CH2]P(C)C(=S)Cc1ccc(F)cc1 + hydrogen atom ([H])	405
C-C	[CH2]C(=S)P(C)C + Fc1cc[c]cc1	360
C-H	CP(C)C(=S)[CH]c1ccc(F)cc1 + hydrogen atom ([H])	327
C-P	methyl radical ([CH3]) + C[P]C(=S)Cc1ccc(F)cc1	292
C-P	C[P]C + Fc1ccc(C[C]=S)cc1	290
C-C	CP(C)[C]=S + [CH2]c1ccc(F)cc1	275